Calculated bonds broken and formed (gas phase, 298.15 K, bond dissociation enthalpies in kcal/mol, from a machine-learned potential, ±0.5 kcal/mol)

C=CCNC=CB(O)O + ClCl -> OB(O)C=CCl + C=CCNCl: ΔH 6.4 kcal/mol
  broken: C-N in C=CCNC=CB(O)O 103.2, Cl-Cl in ClCl 57.8
  formed: C-Cl in OB(O)C=CCl 94.6, N-Cl in C=CCNCl 60.0